Proton affinities (calculated, gas phase, 298.15 K, ±1.8 kJ/mol)

Cc1ccc(N)o1

ion formed        atom  proton affinity (kJ/mol)
Cc1ccc([NH3+])o1  N     863

Cc1ccc(O)o1

ion formed        atom  proton affinity (kJ/mol)
Cc1ccc([OH2+])o1  O     714